**Bonds broken and formed, calculated (isolated molecules, 298.15 K, bond dissociation enthalpies in kJ/mol, ±1.9 kJ/mol)**

OC=CCl + CCl → CC=CO + ClCl
Broken: C-Cl in OC=CCl 409, C-Cl in CCl 350
Formed: C-C in CC=CO 427, Cl-Cl in ClCl 242
ΔH = 759 - 669 = 90 kJ/mol

OC=COC(F)(F)F + [H][H] → OC(F)(F)F + C=CO
Broken: O-C in OC=COC(F)(F)F 460, H-H in [H][H] 435
Formed: O-H in OC(F)(F)F 500, C-H in C=CO 473
ΔH = 895 - 973 = -78 kJ/mol

OC=COc1ccccc1 + Br → OC=COc1cccc(Br)c1 + [H][H]
Broken: C-H in OC=COc1ccccc1 471, Br-H in Br 365
Formed: C-Br in OC=COc1cccc(Br)c1 342, H-H in [H][H] 435
ΔH = 836 - 777 = 59 kJ/mol

C#CCC=COCC(C)C + CCl → C#CCC=COC + CC(C)CCl
Broken: O-C in C#CCC=COCC(C)C 267, C-Cl in CCl 350
Formed: O-C in C#CCC=COC 255, C-Cl in CC(C)CCl 358
ΔH = 617 - 613 = 4 kJ/mol

C#CCCOC=C + Cl → C#CCCCl + C=CO
Broken: C-O in C#CCCOC=C 280, Cl-H in Cl 431
Formed: C-Cl in C#CCCCl 356, O-H in C=CO 358
ΔH = 711 - 714 = -3 kJ/mol